Calculated positions (Å), molecules relaxed and distorted. Atoms in the order of the SMILES, hydrogens last

## CCCC(=O)CN=[N+]=[N-]

0.95 eV higher:
atom x y z
C1 0.85 -1.91 -0.65
C2 1.69 -0.72 -0.68
C3 1.09 0.19 0.38
C4 -0.26 0.76 0.00
O5 -0.68 0.76 -1.14
C6 -1.08 1.32 1.14
N7 -2.21 2.14 0.72
N8 -3.06 1.53 0.06
N9 -3.92 1.11 -0.54
H10 -0.10 -1.87 -1.09
H11 0.95 -2.58 0.14
H12 1.39 -2.68 -1.56
H13 2.73 -0.91 -0.43
H14 1.68 -0.20 -1.64
H15 0.99 -0.33 1.34
H16 1.73 1.06 0.57
H17 -1.40 0.48 1.77
H18 -0.45 1.96 1.76

Relaxed:
atom x y z
C1 0.94 -2.04 -0.80
C2 1.69 -0.72 -0.68
C3 1.09 0.19 0.38
C4 -0.26 0.76 0.00
O5 -0.68 0.76 -1.14
C6 -1.08 1.32 1.14
N7 -2.21 2.14 0.72
N8 -3.06 1.53 0.06
N9 -3.92 1.11 -0.54
H10 -0.10 -1.87 -1.09
H11 0.95 -2.58 0.14
H12 1.39 -2.68 -1.56
H13 2.73 -0.91 -0.43
H14 1.68 -0.20 -1.64
H15 0.99 -0.33 1.34
H16 1.73 1.06 0.57
H17 -1.40 0.48 1.77
H18 -0.45 1.96 1.76

## CO/C=C/C(F)(F)F

0.81 eV higher:
atom x y z
C1 1.71 1.35 0.30
O2 1.22 0.89 -0.95
C3 0.16 0.07 -0.91
C4 -0.48 -0.36 0.19
C5 -1.64 -1.27 0.08
F6 -1.95 -1.58 -1.18
F7 -2.74 -0.74 0.64
F8 -1.38 -2.66 0.85
H9 2.55 1.99 0.07
H10 0.94 1.92 0.82
H11 2.03 0.51 0.91
H12 -0.15 -0.24 -1.89
H13 -0.20 -0.08 1.19

Relaxed:
atom x y z
C1 1.71 1.35 0.30
O2 1.22 0.89 -0.95
C3 0.16 0.07 -0.91
C4 -0.48 -0.36 0.19
C5 -1.64 -1.27 0.08
F6 -1.95 -1.58 -1.18
F7 -2.74 -0.74 0.64
F8 -1.42 -2.43 0.73
H9 2.55 1.99 0.07
H10 0.94 1.92 0.82
H11 2.03 0.51 0.91
H12 -0.15 -0.24 -1.89
H13 -0.20 -0.08 1.19